Calculated positions (Å) and forces (meV/Å, ±9), a distorted molecule. Atoms in the order of the SMILES, hydrogens last

O=C1OC[C@@H](CCl)[C@H]1c1ccco1

Energy above the relaxed shape: 3504 meV

22
positions, forces
O 2.315 0.117 1.635 2593 3901 4137
C 1.834 -0.401 0.745 -2218 -3822 -1445
O 2.004 -1.773 0.662 -265 920 267
C 1.279 -2.204 -0.401 1472 -6172 -5372
C 0.154 -1.359 -0.831 2379 3377 8754
C -0.986 -1.468 0.164 -3228 2097 -7486
Cl -1.829 -2.888 -0.315 -1184 -1873 156
C 0.868 0.024 -0.268 746 -539 -4021
C -0.024 1.105 -0.028 308 3615 5640
C -0.210 1.941 1.169 -91 -2924 -5060
C -1.218 2.838 0.722 645 2728 9350
C -1.520 2.592 -0.455 -2035 -771 -8094
O -0.722 1.606 -1.018 -1719 -2 -843
H 2.026 -2.275 -1.401 -1615 16 2404
H 0.915 -3.345 -0.254 974 2558 -37
H -0.050 -1.200 -1.766 -1381 78 -5155
H -1.741 -0.620 -0.072 1343 -1218 767
H -0.740 -1.456 1.099 1593 -151 5442
H 1.512 0.430 -1.093 -188 -681 164
H 0.396 1.825 1.995 650 37 1783
H -1.751 3.558 1.428 883 -957 -1401
H -2.259 3.028 -1.115 338 -220 48